Calculated electron affinities of radicals (gas phase, 298.15 K, machine-learned potential, ±0.02 eV)

| radical | anion | electron affinity (eV) |
| --- | --- | --- |
| C=C(C)CC(=NCc1ccc([NH])cc1)OC | C=C(C)CC(=NCc1ccc([NH-])cc1)OC | 1.663 |
| CC=C[CH]C(=O)N=[N+]=[N-] | CC=C[CH-]C(=O)N=[N+]=[N-] | 2.106 |